A distorted molecule, calculated positions (Å), displacements from the relaxed shape (Å), forces (eV/Å, ±0.009) and work on the way back, half of force times distance (eV). Atoms in the order of the SMILES, hydrogens last

# Cc1ccc([C@@H](C#N)CO)cc1

atom x y z dx dy dz Fx Fy Fz work
C1 0.24 -1.47 3.50 0.00 0.00 0.00 0.03 -0.09 -0.02 0.00
C2 0.21 -0.81 2.15 0.00 0.00 0.00 0.12 -0.57 0.80 0.00
C3 -0.41 0.43 1.97 0.00 0.00 0.00 0.72 -3.20 3.80 0.00
C4 -0.32 0.86 0.75 0.09 -0.19 0.02 -5.17 10.40 -1.45 1.24
C5 0.20 0.44 -0.36 0.00 0.00 0.00 2.42 -3.09 -2.93 0.00
C6 0.10 1.11 -1.72 0.00 0.00 0.00 -0.17 0.23 0.27 0.00
C7 1.23 0.76 -2.59 0.00 0.00 0.00 -0.02 -0.04 0.13 0.00
N8 2.06 0.46 -3.34 0.00 0.00 0.00 0.03 0.00 -0.05 0.00
C9 -1.20 0.70 -2.43 0.00 0.00 0.00 -0.03 -0.01 0.02 0.00
O10 -1.37 1.36 -3.67 0.00 0.00 0.00 0.02 -0.01 0.04 0.00
C11 0.81 -0.79 -0.19 0.00 0.00 0.00 0.53 -0.66 -0.65 0.00
C12 0.82 -1.41 1.05 0.00 0.00 0.00 0.05 -0.10 -0.01 0.00
H13 1.23 -1.38 3.96 0.00 0.00 0.00 0.00 0.00 0.00 0.00
H14 -0.48 -1.03 4.18 0.00 0.00 0.00 0.00 0.01 0.00 0.00
H15 0.03 -2.54 3.42 0.00 0.00 0.00 0.01 -0.02 0.02 0.00
H16 -0.88 0.91 2.82 0.00 0.00 0.00 -0.02 0.21 -0.35 0.00
H17 -0.89 2.01 0.61 0.00 0.00 0.00 1.49 -3.00 0.33 0.00
H18 0.09 2.19 -1.60 0.00 0.00 0.00 -0.03 0.01 0.04 0.00
H19 -2.04 1.00 -1.80 0.00 0.00 0.00 0.00 0.01 0.01 0.00
H20 -1.22 -0.39 -2.54 0.00 0.00 0.00 0.01 0.00 -0.01 0.00
H21 -0.70 1.03 -4.28 0.00 0.00 0.00 0.00 0.00 -0.01 0.00
H22 1.30 -1.27 -1.03 0.00 0.00 0.00 0.05 -0.12 0.03 0.00
H23 1.30 -2.37 1.17 0.00 0.00 0.00 -0.02 0.04 -0.01 0.00

Sum of the work: 1.24 eV. Energy above the relaxed shape: 1.39 eV